Computed deprotonation enthalpies (gas phase, 298.15 K, ±2 kJ/mol)

**CC(=O)Oc1cccc(C=CCS(C)(=O)=O)c1**

ion formed: atom | deprotonation enthalpy (kJ/mol)
CC(=O)Oc1cccc(C=C[CH-]S(C)(=O)=O)c1: C | 1435.6
[CH2-]C(=O)Oc1cccc(C=CCS(C)(=O)=O)c1: C | 1464.4
[CH2-]S(=O)(=O)CC=Cc1cccc(OC(C)=O)c1: C | 1516.2

**COC(=O)C(F)Cc1ccc(N)cc1**

COC(=O)C(F)Cc1ccc([NH-])cc1: N | 1510.3
COC(=O)[C-](F)Cc1ccc(N)cc1: C | 1545.7

**C=CCN(C)C(=O)CCl**

C=CCN(C)C(=O)[CH-]Cl: C | 1527.7

**C#CC=CO[Si](C)(C)C**

[C-]#CC=CO[Si](C)(C)C: C | 1573.5

**O=C(C=CCCO)OCC(F)F**

O=C(C=CCC[O-])OCC(F)F: O | 1526.0

**C=CC(CC)OC(=O)CCC#N**

C=CC(CC)OC(=O)[CH-]CC#N: C | 1493.8
C=CC(CC)OC(=O)C[CH-]C#N: C | 1544.0